# Enthalpies of isomers, computed (gas phase, 298.15 K)

## C10H12O2S2 (±1 kJ/mol)

isomer: enthalpy above the lowest of these (kJ/mol)
C[S@@](=O)[C@H]1CC[C@@H](c2cccs2)C1=O: 0.0
C[S@@](=O)[C@@H]1CC[C@H](c2cccs2)C1=O: 1.6
C[S@@](=O)[C@H]1CC[C@H](c2cccs2)C1=O: 2.0
C[S@@](=O)[C@@H]1CC[C@@H](c2cccs2)C1=O: 3.4

## C14H16O (±3 kJ/mol)

Cc1ccc(/C=C/C(=O)CC2CC2)cc1: 0.0
O=C(/C=C/C1CCC1)Cc1ccccc1: 8.0
COc1ccc(C=C=CC2CCC2)cc1: 143.8
C(=CCOc1ccccc1)=CC1CCC1: 155.7

## C13H18S (±1 kJ/mol)

S[C@@H]1CCC[C@H](Cc2ccccc2)C1: 0.0
S[C@@H]1CCC[C@@H](Cc2ccccc2)C1: 6.7

## C4H3F3O (±1.5 kJ/mol)

CC(=C=O)C(F)(F)F: 0.0
OC=C=CC(F)(F)F: 101.6
O=C=C(F)CC(F)F: 109.3
C#CCOC(F)(F)F: 111.9
FC(F)(F)OC1C=C1: 156.6

## C9H16O (±0.8 kJ/mol)

C=C[C@@H]1CCCC[C@H]1CO: 0.0
C=C[C@@H]1CCCC[C@@H]1CO: 6.8

## C9H8ClFO (±0.9 kJ/mol)

O[C@@H](/C=C\F)c1ccc(Cl)cc1: 0.0
O[C@@H](/C=C/F)c1ccc(Cl)cc1: 1.1

## C11H13F2N3O3 (±3 kJ/mol)

CCO[C@@](O)(C(F)F)[C@H](O)c1[nH]nc2ncccc12: 0.0
COC(=O)CN(c1cccc(N)c1/C=N/O)C(F)F: 42.8

## C11H16F3NO4 (±1.2 kJ/mol)

CC(=O)N[C@@H]1CCCC[C@@H](OC(F)(F)F)[C@H]1C(=O)O: 0.0
CC(=O)N[C@@H]1CCCC[C@H](OC(F)(F)F)[C@@H]1C(=O)O: 0.1
CC(=O)N[C@@H]1CCCC[C@@H](OC(F)(F)F)[C@@H]1C(=O)O: 0.8
CC(=O)N[C@@H]1CCCC[C@H](OC(F)(F)F)[C@H]1C(=O)O: 1.1